**Isomers (calculated, isolated molecules, 298.15 K, ±0.3 kcal/mol)**

C12H14Br2N4O5

| isomer | ΔH relative to the lowest isomer listed (kcal/mol) |
| --- | --- |
| CN[C@H](Br)C(=O)c1nnc([C@H](C(=O)O)[C@H](OC)C(N)=O)cc1Br | 0.0 |
| CN[C@H](Br)C(=O)c1nnc([C@@H](C(=O)O)[C@H](OC)C(N)=O)cc1Br | 0.3 |
| CN[C@H](Br)C(=O)c1nnc([C@H](C(=O)O)[C@@H](OC)C(N)=O)cc1Br | 1.0 |
| CN[C@H](Br)C(=O)c1nnc([C@@H](C(=O)O)[C@@H](OC)C(N)=O)cc1Br | 1.4 |

C6H7FO2

| isomer | ΔH relative to the lowest isomer listed (kcal/mol) |
| --- | --- |
| O=C(O)/C=C/C=C/CF | 0.0 |
| O=C(O)C/C=C/C=C\F | 1.4 |
| COC(=O)/C=C/C=C/F | 10.0 |
| CC(=O)/C=C/[C@H](F)C=O | 13.7 |
| CC(=O)[C@H](C=O)/C=C\F | 14.5 |
| O=C(/C=C/F)C[C@H]1CO1 | 36.0 |

C5H5FS

| isomer | ΔH relative to the lowest isomer listed (kcal/mol) |
| --- | --- |
| Cc1sccc1F | 0.0 |
| CC#CC(=S)CF | 46.6 |